# Reaction enthalpies from bond strengths (computed, isolated molecules, 298.15 K, bond dissociation enthalpies in kJ/mol, ±2 kJ/mol)

FC(F)(F)c1nccs1 + ClCl (chlorine) → Cl (hydrogen chloride) + FC(F)(F)c1ncc(Cl)s1; broken H-C in FC(F)(F)c1nccs1 497.8, Cl-Cl in ClCl (chlorine) 242.0; formed H-Cl in Cl (hydrogen chloride) 431.1, C-Cl in FC(F)(F)c1ncc(Cl)s1 407.3; ΔH 739.8 - 838.4 = -98.6 kJ/mol